# Electron affinities of radicals (calculated, gas phase, 298.15 K, ±2 kJ/mol)

| radical | anion | electron affinity (kJ/mol) |
| --- | --- | --- |
| CSc1cc(C[NH])on1 | CSc1cc(C[NH-])on1 | 129 |